## Conformers, calculated (gas phase, atoms numbered as in the SMILES, hydrogens last, from a machine-learned potential, ±0.004 eV)

### C#CC=C=CC1CCC1

| conformer | shape | ΔE (eV) |
| --- | --- | --- |
| 1 | C4-C5-C6-C7 -108° | 0.000 |
| 2 | C4-C5-C6-C7 -2° | 0.007 |
| 3 | C4-C5-C6-C7 131° | 0.055 |
| 4 | C4-C5-C6-C7 -172° | 0.091 |
| 5 | C4-C5-C6-C7 171° | 0.094 |

### N#C/C=C(\O)Cc1ccc(Cl)cc1

| conformer | shape | ΔE (eV) |
| --- | --- | --- |
| 1 | C3-C4-O5-H15 0°; C3-C4-C6-C7 0°; C4-C6-C7-C8 -89° | 0.000 |
| 2 | C3-C4-O5-H15 -1°; C3-C4-C6-C7 113°; C4-C6-C7-C8 96° | 0.037 |
| 3 | C3-C4-O5-H15 2°; C3-C4-C6-C7 -111°; C4-C6-C7-C8 -82° | 0.038 |
| 4 | C3-C4-O5-H15 168°; C3-C4-C6-C7 -130°; C4-C6-C7-C8 63° | 0.160 |
| 5 | C3-C4-O5-H15 -180°; C3-C4-C6-C7 0°; C4-C6-C7-C8 -89° | 0.194 |

### CN(C)c1ccccc1SC[C@H]1CCCS[C@@H](C=O)C1

| conformer | shape | ΔE (eV) |
| --- | --- | --- |
| 1 | C1-N2-C4-C5 -115°; C8-C9-S10-C11 -128°; C9-S10-C11-C12 81°; S10-C11-C12-C13 174°; S16-C17-C18-O19 -112° | 0.000 |
| 2 | C1-N2-C4-C5 -110°; C8-C9-S10-C11 -116°; C9-S10-C11-C12 -175°; S10-C11-C12-C13 171°; S16-C17-C18-O19 -118° | 0.024 |
| 3 | C1-N2-C4-C5 -112°; C8-C9-S10-C11 -87°; C9-S10-C11-C12 -72°; S10-C11-C12-C13 173°; S16-C17-C18-O19 -135° | 0.038 |
| 4 | C1-N2-C4-C5 102°; C8-C9-S10-C11 -24°; C9-S10-C11-C12 -65°; S10-C11-C12-C13 171°; S16-C17-C18-O19 -125° | 0.056 |
| 5 | C1-N2-C4-C5 -16°; C8-C9-S10-C11 121°; C9-S10-C11-C12 -68°; S10-C11-C12-C13 -51°; S16-C17-C18-O19 22° | 0.085 |